Computed effects of one substituent (gas phase, 298.15 K, ±0.02 eV):

Bond dissociation enthalpy:

substituent: molecule | product | bond dissociation enthalpy (eV)
acetamido: CC(=O)Nc1ccc(C(=O)OO)o1 | CC(=O)Nc1c[c]c(C(=O)OO)o1 + [H] | 5.246
methyl: Cc1ccc(C(=O)OO)o1 | Cc1c[c]c(C(=O)OO)o1 + [H] | 5.247
H: O=C(OO)c1ccco1 | O=C(OO)c1[c]cco1 + [H] | 5.259
fluoro: O=C(OO)c1ccc(F)o1 | O=C(OO)c1[c]cc(F)o1 + [H] | 5.262
carbamoyl: NC(=O)c1ccc(C(=O)OO)o1 | NC(=O)c1c[c]c(C(=O)OO)o1 + [H] | 5.262
ethynyl: C#Cc1ccc(C(=O)OO)o1 | C#Cc1c[c]c(C(=O)OO)o1 + [H] | 5.265
methylsulfonyl: CS(=O)(=O)c1ccc(C(=O)OO)o1 | CS(=O)(=O)c1c[c]c(C(=O)OO)o1 + [H] | 5.272
carboxy: O=C(O)c1ccc(C(=O)OO)o1 | O=C(OO)c1[c]cc(C(=O)O)o1 + [H] | 5.278

Deprotonation enthalpy:

substituent: molecule | product | deprotonation enthalpy (eV)
nitro: O=[N+]([O-])CNCC1CC1 | O=[N+]([O-])[CH-]NCC1CC1 | 15.446
formyl: O=CCNCC1CC1 | O=C[CH-]NCC1CC1 | 15.641
acetyl: CC(=O)CNCC1CC1 | CC(=O)[CH-]NCC1CC1 | 15.749
carboxy: O=C(O)CNCC1CC1 | O=C(O)[CH-]NCC1CC1 | 15.898
methylsulfonyl: CS(=O)(=O)CNCC1CC1 | CS(=O)(=O)[CH-]NCC1CC1 | 15.974
methoxycarbonyl: COC(=O)CNCC1CC1 | COC(=O)[CH-]NCC1CC1 | 16.092
cyano: N#CCNCC1CC1 | N#C[CH-]NCC1CC1 | 16.212
carbamoyl: NC(=O)CNCC1CC1 | NC(=O)[CH-]NCC1CC1 | 16.223